Conformers of CC(=O)N[C@H]1C(=O)N[C@@H]1CCl (computed, gas phase, atoms numbered as in the SMILES, hydrogens last, machine-learned potential, ±0.4 kJ/mol)

| conformer | shape | ΔE (kJ/mol) |
| --- | --- | --- |
| 1 | C1-C2-N4-C5 -177°; C2-N4-C5-C6 -167°; N8-C9-C10-Cl11 68° | 0.00 |
| 2 | C1-C2-N4-C5 -173°; C2-N4-C5-C6 -164°; N8-C9-C10-Cl11 -50° | 4.64 |
| 3 | C1-C2-N4-C5 -174°; C2-N4-C5-C6 -165°; N8-C9-C10-Cl11 -50° | 5.61 |
| 4 | C1-C2-N4-C5 170°; C2-N4-C5-C6 -43°; N8-C9-C10-Cl11 70° | 9.05 |
| 5 | C1-C2-N4-C5 -174°; C2-N4-C5-C6 146°; N8-C9-C10-Cl11 -176° | 15.34 |